**Torsional energies (computed, gas phase, the rest relaxed at each angle, atoms numbered as in the SMILES, hydrogens last, machine-learned potential, ±0.004 eV)**

**C=CC(=C)[N+](=O)[O-]**

C1-C2-C3-C4 angle (degrees): torsional energy (eV)
- -120: 0.164
- -60: 0.034
- 0: 0.024
- 60: 0.034
- 120: 0.164
- 180: 0.044

**C#C/C=C/C(=O)OC**

C4-C5-O7-C8 angle (degrees): torsional energy (eV)
- -120: 0.413
- -60: 0.512
- 0: 0.365
- 60: 0.512
- 120: 0.413
- 180: 0.000

**[SiH3]OCS**

Si1-O2-C3-S4 angle (degrees): torsional energy (eV)
- -120: 0.072
- -60: 0.000
- 0: 0.041
- 60: 0.000
- 120: 0.072
- 180: 0.079